Relaxed molecules: computed positions (Å); atoms in the order of the SMILES, hydrogens last

# C=CC[C@H]1COC(=O)[C@@H]1C(F)F

atom x y z
C1 1.524 0.385 -2.993
C2 0.436 -0.041 -2.354
C3 -0.144 0.616 -1.139
C4 -0.095 -0.309 0.072
C5 1.327 -0.702 0.469
O6 1.285 -0.995 1.877
C7 0.206 -0.422 2.445
O8 -0.036 -0.486 3.614
C9 -0.609 0.292 1.375
C10 -2.084 0.147 1.649
F11 -2.476 -1.138 1.449
F12 -2.789 0.915 0.774
H13 2.052 1.273 -2.670
H14 1.909 -0.132 -3.859
H15 -0.071 -0.933 -2.707
H16 -1.182 0.896 -1.326
H17 0.408 1.533 -0.919
H18 -0.663 -1.218 -0.135
H19 2.027 0.120 0.308
H20 1.695 -1.588 -0.038
H21 -0.365 1.356 1.440
H22 -2.354 0.430 2.664

Angles: C1–C2–C3 124°, C2–C3–C4 111°, C3–C4–C5 113°, C3–C4–C9 115°, C5–C4–C9 101°, C4–C5–O6 106°, C5–O6–C7 110°, O6–C7–O8 123°, O6–C7–C9 109°, O8–C7–C9 127°, C4–C9–C7 104°, C4–C9–C10 117°, C7–C9–C10 111°, C9–C10–F11 110°, C9–C10–F12 110°, F11–C10–F12 107°

# CC(=O)O[C@H]1CC[C@@H](c2cccs2)C1

atom x y z
C1 0.476 3.197 1.710
C2 -0.057 1.894 2.226
O3 -0.652 1.744 3.262
O4 0.224 0.890 1.373
C5 -0.231 -0.425 1.773
C6 -1.698 -0.598 1.409
C7 -1.654 -0.737 -0.110
C8 -0.396 -1.595 -0.388
C9 0.296 -1.218 -1.663
C10 0.945 -0.050 -1.960
C11 1.464 -0.022 -3.284
C12 1.199 -1.172 -3.973
S13 0.324 -2.284 -3.010
C14 0.492 -1.421 0.878
H15 1.556 3.128 1.596
H16 0.053 3.405 0.730
H17 0.223 3.989 2.405
H18 -0.026 -0.546 2.833
H19 -2.057 -1.518 1.872
H20 -2.313 0.224 1.768
H21 -1.525 0.244 -0.566
H22 -2.554 -1.182 -0.530
H23 -0.696 -2.641 -0.458
H24 1.046 0.757 -1.248
H25 2.008 0.809 -3.705
H26 1.473 -1.423 -4.983
H27 0.582 -2.370 1.406
H28 1.495 -1.076 0.637

Angles: C1–C2–O3 125°, C1–C2–O4 111°, O3–C2–O4 124°, C2–O4–C5 116°, O4–C5–C6 110°, O4–C5–C14 106°, C6–C5–C14 104°, C5–C6–C7 103°, C6–C7–C8 105°, C7–C8–C9 113°, C7–C8–C14 105°, C9–C8–C14 114°, C8–C9–C10 128°, C8–C9–S13 121°, C10–C9–S13 111°, C9–C10–C11 113°, C10–C11–C12 112°, C11–C12–S13 111°, C9–S13–C12 93°, C5–C14–C8 106°

# C[S@](=O)[SiH2]OCB(O)O

atom x y z
C1 2.270 1.381 -1.288
S2 0.698 2.258 -1.135
O3 0.996 3.661 -0.668
Si4 0.102 1.391 0.789
O5 -0.184 -0.216 0.735
C6 -1.363 -0.748 0.094
B7 -1.457 -2.293 0.421
O8 -2.489 -3.004 -0.100
O9 -0.523 -2.886 1.203
H10 2.065 0.321 -1.434
H11 2.779 1.788 -2.158
H12 2.867 1.546 -0.393
H13 1.243 1.620 1.684
H14 -1.107 2.149 1.143
H15 -2.253 -0.222 0.450
H16 -1.308 -0.581 -0.985
H17 -2.462 -3.928 0.157
H18 0.128 -2.236 1.484

Angles: C1–S2–O3 108°, C1–S2–Si4 97°, O3–S2–Si4 99°, S2–Si4–O5 114°, Si4–O5–C6 121°, O5–C6–B7 108°, C6–B7–O8 119°, C6–B7–O9 120°, O8–B7–O9 121°